**Enthalpies of isomers, computed (isolated molecules, 298.15 K)**

**C6H9BO2 (±0.4 kcal/mol)**

isomer: relative enthalpy (kcal/mol)
- C=CC(=C)/C=C/B(O)O: 0.0
- CC#C/C=C(/C)B(O)O: 6.0
- C=CC1=C[C@@H](B(O)O)C1: 9.0
- C=CCCC#CB(O)O: 10.5
- C=CCC#CCB(O)O: 13.5
- C#C[C@@H]1CC[C@@H]1B(O)O: 21.8
- C#CC[C@@H]1C[C@H]1B(O)O: 22.0
- OB(O)[C@@H]1C=C1C1CC1: 40.5

**C5H9FO2S2 (±0.5 kcal/mol)**

- COC(=O)CSSCCF: 0.0
- CS(=O)(=O)[C@@H]1CS[C@@H](F)C1: 5.8
- C[S@@](=O)COC(=S)CCF: 36.2

**C13H18N4O3 (±0.3 kcal/mol)**

- C[C@@H]1CCC[C@H](C(=O)Nc2ccnnc2C(N)=O)CO1: 0.0
- C[C@@H]1CCC[C@@H](C(=O)Nc2ccnnc2C(N)=O)CO1: 1.1

**C12H18NP (±0.2 kcal/mol)**

- C/N=C(\CCc1ccccc1)P(C)C: 0.0
- C/N=C(/CCc1ccccc1)P(C)C: 0.8

**C8H9F3O2 (±0.2 kcal/mol)**

- CC(=O)C/C=C/C=C\OC(F)(F)F: 0.0
- CC(=O)C/C=C/C=C/OC(F)(F)F: 0.5
- CC(=O)C/C=C\C=C/OC(F)(F)F: 1.1
- CC(=O)C/C=C\C=C\OC(F)(F)F: 1.6

**C7H10O2 (±0.4 kcal/mol)**

- O=C(O)CC1=CCCC1: 0.0
- O=C(O)/C=C/C1CCC1: 20.1
- CCc1cocc1CO: 23.9
- CC#CCCOC(C)=O: 33.1
- C=C(C=O)/C=C/COC: 48.1
- CC[C@@H]1C=C1C(=O)OC: 59.5

**C9H8N2O3S (±0.2 kcal/mol)**

- O=C1N[C@@H](S)[C@H]1c1ccc([N+](=O)[O-])cc1: 0.0
- O=C1N[C@@H](S)[C@@H]1c1ccc([N+](=O)[O-])cc1: 0.0

**C12H12N3O2P (±0.8 kcal/mol)**

- CP(C)c1ccnc(-c2ccc([N+](=O)[O-])cc2)n1: 0.0
- COc1ccccc1C#CC[P@@](C)c1nnno1: 33.8